One bond to hydrogen stretched or pressed: computed positions (Å) and forces (eV/Å, ±0.009); atoms in the order of the SMILES, hydrogens last

| molecule | bond | relaxed length (Å) | length (Å) | force on H, away from its neighbour (eV/Å) | energy above the relaxed shape (eV) |
| --- | --- | --- | --- | --- | --- |
| C=CCC1C=C1 | C4–H12 | 1.088 | 1.415 | -4.275 | 0.959 |
| O/C(=C/CCl)COC(F)(F)F | C6–H16 | 1.086 | 1.411 | -4.610 | 1.016 |
| C=C(CO/C=C\C#N)[Si](C)(C)C | C1–H13 | 1.085 | 1.302 | -4.010 | 0.529 |
| NC[C@@H](O)[C@@H](O)CC(=O)O | O10–H21 | 0.966 | 0.849 | 8.865 | 0.451 |
| O=CC(O)(O)Cc1ccco1 | C10–H19 | 1.073 | 1.181 | -2.943 | 0.175 |
| Cc1ccc([C@H]2C=C[C@H](CO)C=C2)cc1 | C6–H21 | 1.095 | 1.424 | -4.114 | 0.929 |
| FCC#CCc1ccccc1 | C9–H18 | 1.080 | 1.404 | -4.770 | 1.040 |

## C=CCC1C=C1

14
positions, forces
C -0.879 -2.034 1.253 -0.002 -0.003 -0.019
C -0.024 -1.062 0.938 0.026 -0.005 0.026
C 0.168 -0.511 -0.440 -0.403 0.000 0.110
C -0.194 0.961 -0.512 -3.138 1.120 0.668
C 0.817 2.032 -0.205 -0.263 -0.168 0.193
C 0.502 1.901 -1.455 -0.303 -0.186 -0.015
H -1.489 -2.509 0.495 0.004 0.009 0.004
H -0.992 -2.380 2.270 0.008 0.003 -0.005
H 0.568 -0.604 1.724 -0.011 -0.002 -0.009
H 1.212 -0.623 -0.745 0.006 0.080 -0.004
H -0.443 -1.079 -1.145 0.003 0.009 0.002
H -1.548 1.217 -0.189 4.076 -0.869 -0.956
H 1.378 2.537 0.559 -0.001 0.005 0.001
H 0.613 2.215 -2.476 -0.002 0.005 0.006

## O/C(=C/CCl)COC(F)(F)F

17
positions, forces
O -0.096 -1.630 1.496 -0.070 0.008 0.007
C 0.482 -0.773 0.614 0.115 0.138 -0.258
C 1.787 -0.870 0.349 0.047 0.048 -0.026
C 2.524 0.048 -0.554 0.075 -0.032 -0.015
Cl 3.088 1.538 0.299 -0.018 -0.012 -0.011
C -0.409 0.315 0.111 1.189 1.514 -3.195
O -1.672 -0.305 -0.209 0.391 0.155 -0.012
C -2.676 0.549 -0.466 -0.054 0.167 -0.133
F -2.395 1.362 -1.487 -0.057 -0.072 0.066
F -3.747 -0.156 -0.768 0.012 -0.010 0.012
F -2.961 1.326 0.582 0.008 -0.013 0.013
H -1.048 -1.606 1.364 -0.003 -0.023 0.009
H 2.348 -1.635 0.868 -0.012 0.001 -0.011
H 3.421 -0.421 -0.942 0.018 -0.007 0.017
H 1.925 0.399 -1.388 0.037 -0.035 0.035
H 0.117 0.951 -1.034 -1.751 -1.998 3.768
H -0.567 1.054 0.899 0.072 0.169 -0.265

## C=C(CO/C=C\C#N)[Si](C)(C)C

27
positions, forces
C -2.549 0.185 -0.131 -2.131 1.827 2.039
C -1.249 0.508 -0.177 -0.305 0.165 0.192
C -0.773 1.686 0.625 0.049 0.021 0.014
O 0.366 1.349 1.437 0.040 0.006 -0.011
C 0.092 0.575 2.493 -0.048 -0.007 0.013
C 1.057 0.061 3.269 0.022 0.019 -0.020
C 2.437 0.272 2.990 -0.007 -0.004 -0.001
N 3.562 0.428 2.760 -0.004 -0.004 0.003
Si -0.008 -0.426 -1.248 -0.006 -0.036 -0.019
C 1.062 0.841 -2.103 0.020 0.009 -0.004
C 1.051 -1.543 -0.196 0.005 -0.002 0.004
C -0.958 -1.441 -2.492 -0.020 -0.002 -0.010
H -3.391 0.843 0.612 2.585 -2.031 -2.297
H -2.957 -0.627 -0.719 -0.180 0.070 0.093
H -0.411 2.482 -0.022 0.008 -0.005 -0.001
H -1.565 2.086 1.264 -0.017 -0.028 -0.022
H -0.954 0.383 2.703 0.015 0.003 -0.002
H 0.789 -0.536 4.124 -0.003 -0.008 0.014
H 1.616 1.436 -1.374 -0.005 -0.007 -0.004
H 0.470 1.519 -2.720 -0.002 0.000 0.000
H 1.793 0.353 -2.750 -0.023 0.006 0.016
H 1.692 -0.971 0.474 -0.003 -0.004 -0.003
H 0.442 -2.217 0.408 0.001 0.002 -0.001
H 1.695 -2.155 -0.831 -0.008 0.011 0.002
H -1.579 -2.197 -2.008 0.009 0.008 -0.005
H -0.264 -1.964 -3.153 0.001 0.000 0.003
H -1.603 -0.817 -3.112 0.007 -0.010 0.010

## NC[C@@H](O)[C@@H](O)CC(=O)O

21
positions, forces
N 3.014 -0.318 0.460 -0.004 -0.005 0.009
C 1.705 -0.902 0.770 0.006 0.004 -0.004
C 0.653 -0.128 -0.005 -0.025 -0.013 -0.010
O 0.995 -0.105 -1.378 0.012 0.005 -0.005
C -0.725 -0.763 0.124 -0.009 -0.019 0.027
O -1.159 -0.753 1.471 0.004 0.000 -0.009
C -1.745 -0.123 -0.810 0.019 0.014 0.002
C -2.038 1.308 -0.468 0.084 -0.242 0.018
O -1.827 1.833 0.602 -0.040 0.029 -0.094
O -2.605 1.974 -1.485 1.675 -8.035 -2.724
H 3.759 -0.953 0.709 0.003 0.002 -0.001
H 3.158 0.528 0.996 0.002 -0.003 -0.004
H 1.704 -1.932 0.410 0.001 0.003 0.006
H 1.453 -0.908 1.832 0.005 0.000 -0.002
H 0.604 0.896 0.389 0.005 0.009 0.007
H 1.958 -0.029 -1.389 -0.006 0.000 -0.002
H -0.635 -1.813 -0.159 0.003 0.005 0.000
H -1.382 0.164 1.672 0.003 -0.002 0.006
H -2.690 -0.664 -0.735 -0.006 -0.001 -0.004
H -1.409 -0.178 -1.843 -0.003 0.007 0.009
H -2.763 2.759 -1.202 -1.727 8.242 2.777

## O=CC(O)(O)Cc1ccco1

19
positions, forces
O -0.117 -2.388 -1.220 0.003 -0.004 -0.013
C -0.917 -1.691 -0.647 0.008 -0.005 0.009
C -1.194 -0.256 -1.103 -0.019 0.000 -0.004
O -2.551 -0.211 -1.495 0.000 -0.004 -0.019
O -0.358 0.050 -2.163 0.014 -0.001 -0.007
C -1.048 0.752 0.030 -0.016 0.009 0.004
C 0.274 0.690 0.694 0.031 0.007 0.008
C 1.397 1.447 0.635 -0.026 -0.022 0.002
C 2.355 0.821 1.497 0.087 -0.020 0.055
C 1.742 -0.272 2.009 0.754 -2.009 1.757
O 0.470 -0.372 1.534 0.028 -0.061 0.067
H -1.527 -2.060 0.189 -0.010 0.001 0.003
H -2.582 -0.512 -2.408 0.003 0.000 0.020
H 0.161 -0.748 -2.341 0.000 0.005 0.001
H -1.847 0.577 0.753 0.006 0.006 -0.003
H -1.199 1.737 -0.408 0.000 -0.007 0.002
H 1.526 2.336 0.045 0.002 0.006 -0.003
H 3.360 1.143 1.706 -0.022 -0.009 -0.005
H 2.080 -1.118 2.761 -0.844 2.106 -1.874

## Cc1ccc([C@H]2C=C[C@H](CO)C=C2)cc1

31
positions, forces
C 4.020 -1.219 2.912 -0.022 -0.026 -0.005
C 2.708 -0.913 2.243 0.043 0.003 -0.001
C 1.509 -0.991 2.945 -0.006 -0.002 0.028
C 0.299 -0.674 2.334 0.050 -0.018 0.021
C 0.258 -0.273 1.002 -0.352 -0.051 0.335
C -1.053 0.069 0.318 -2.288 -0.248 2.003
C -1.048 1.494 -0.161 -0.174 -0.141 0.304
C -1.240 1.855 -1.429 -0.035 -0.054 -0.069
C -1.524 0.893 -2.542 -0.017 -0.002 0.039
C -2.875 1.193 -3.202 -0.019 0.025 -0.030
O -3.959 1.074 -2.305 0.027 -0.034 0.016
C -1.495 -0.531 -2.075 -0.006 0.085 -0.011
C -1.323 -0.895 -0.803 -0.165 -0.010 0.319
C 1.458 -0.199 0.294 -0.059 0.011 -0.045
C 2.662 -0.515 0.906 0.012 -0.002 0.000
H 4.740 -1.612 2.197 0.007 -0.005 -0.002
H 3.894 -1.950 3.708 -0.001 0.012 -0.009
H 4.449 -0.319 3.352 0.004 0.013 0.007
H 1.518 -1.303 3.983 -0.002 0.006 -0.020
H -0.622 -0.742 2.900 0.010 0.011 -0.041
H -2.077 -0.077 1.297 2.954 0.419 -2.833
H -0.856 2.251 0.589 0.011 -0.023 -0.011
H -1.219 2.906 -1.692 0.020 0.004 0.011
H -0.772 1.023 -3.331 0.007 -0.001 0.001
H -2.890 2.220 -3.565 -0.001 -0.010 0.002
H -3.006 0.527 -4.063 0.001 0.001 0.006
H -3.835 0.260 -1.808 -0.017 0.025 -0.005
H -1.654 -1.295 -2.829 0.014 -0.013 0.001
H -1.329 -1.946 -0.541 0.018 0.015 0.006
H 1.441 0.107 -0.744 0.012 0.010 -0.026
H 3.583 -0.456 0.338 -0.023 0.004 0.010

## FCC#CCc1ccccc1

20
positions, forces
F -1.478 3.559 -2.886 -0.004 -0.004 0.002
C -1.370 2.188 -3.058 0.024 0.004 -0.008
C -1.421 1.498 -1.775 -0.011 0.002 -0.009
C -1.466 0.910 -0.724 0.004 0.007 -0.012
C -1.494 0.200 0.555 -0.035 -0.026 0.011
C -0.170 -0.452 0.881 0.005 0.031 -0.002
C 0.850 0.286 1.478 -0.023 -0.092 -0.035
C 2.076 -0.305 1.759 0.315 -0.078 0.099
C 2.295 -1.642 1.442 3.598 -1.725 0.825
C 1.282 -2.383 0.845 0.281 -0.248 0.029
C 0.055 -1.789 0.567 0.036 0.089 0.043
H -2.191 1.870 -3.699 0.003 0.002 0.005
H -0.425 1.992 -3.562 -0.014 -0.002 0.008
H -1.762 0.909 1.340 0.002 0.002 0.003
H -2.282 -0.554 0.529 0.011 0.012 0.000
H 0.684 1.328 1.721 0.019 -0.015 0.003
H 2.858 0.275 2.225 0.002 0.021 0.004
H 3.532 -2.241 1.727 -4.205 2.033 -0.966
H 1.445 -3.422 0.596 -0.018 0.010 0.002
H -0.732 -2.368 0.101 0.008 -0.023 -0.002